**Conformers of COc1ccc(C/C(O)=C/O)cc1 (computed, isolated molecules, atoms numbered as in the SMILES, hydrogens last, from a machine-learned potential, ±0.4 kJ/mol)**

| conformer | shape | relative energy (kJ/mol) |
| --- | --- | --- |
| 1 | C1-O2-C3-C4 -180°; C5-C6-C7-C8 -60°; C6-C7-C8-O9 -56°; C7-C8-O9-H21 33°; C8-C10-O11-H23 2° | 0.00 |
| 2 | C1-O2-C3-C4 -1°; C5-C6-C7-C8 -61°; C6-C7-C8-O9 -57°; C7-C8-O9-H21 33°; C8-C10-O11-H23 1° | 0.57 |
| 3 | C1-O2-C3-C4 180°; C5-C6-C7-C8 -85°; C6-C7-C8-O9 176°; C7-C8-O9-H21 179°; C8-C10-O11-H23 -149° | 4.00 |
| 4 | C1-O2-C3-C4 0°; C5-C6-C7-C8 94°; C6-C7-C8-O9 -66°; C7-C8-O9-H21 178°; C8-C10-O11-H23 -180° | 8.10 |